Bond strengths (calculated, gas phase, 298.15 K, from a machine-learned potential, ±0.5 kcal/mol)

**COCC(=O)NCSC**

bond: radicals formed, bond dissociation enthalpy (kcal/mol)
C-O: [CH3] + CSCNC(=O)C[O], 83.9
C-O: C[O] + [CH2]C(=O)NCSC, 82.9
C-C: [CH2]OC + CSCN[C]=O, 85.5
C-N: COC[C]=O + CSC[NH], 99.3
C-N: COCC([NH])=O + [CH2]SC, 92.6
C-S: [CH2]NC(=O)COC + C[S], 67.2
C-S: COCC(=O)NC[S] + [CH3], 75.2
C-H: [CH2]OCC(=O)NCSC + [H], 97.2
C-H: CO[CH]C(=O)NCSC + [H], 89.0
N-H: COCC(=O)[N]CSC + [H], 111.5
C-H: COCC(=O)N[CH]SC + [H], 91.6
C-H: [CH2]SCNC(=O)COC + [H], 94.4

**COCNC(=O)CC#N**

C-O: [CH3] + N#CCC(=O)NC[O], 84.8
C-O: C[O] + [CH2]NC(=O)CC#N, 82.4
C-N: [CH2]OC + N#CCC([NH])=O, 99.2
C-N: COC[NH] + N#CC[C]=O, 100.9
C-C: COCN[C]=O + [CH2]C#N, 79.8
C-C: [CH2]C(=O)NCOC + [C]#N, 116.0
C-H: [CH2]OCNC(=O)CC#N + [H], 97.1
C-H: CO[CH]NC(=O)CC#N + [H], 94.5
N-H: COC[N]C(=O)CC#N + [H], 111.3
C-H: COCNC(=O)[CH]C#N + [H], 91.6

**COCNC(=O)CCO**

C-O: [CH3] + [O]CNC(=O)CCO, 84.8
C-O: C[O] + [CH2]NC(=O)CCO, 82.9
C-N: [CH2]OC + [NH]C(=O)CCO, 97.4
C-N: COC[NH] + O=[C]CCO, 98.9
C-C: COCN[C]=O + [CH2]CO, 90.7
C-C: [CH2]C(=O)NCOC + [CH2]O, 86.1
C-O: [CH2]CC(=O)NCOC + [OH], 97.3
C-H: [CH2]OCNC(=O)CCO + [H], 97.0
C-H: CO[CH]NC(=O)CCO + [H], 94.9
N-H: COC[N]C(=O)CCO + [H], 109.5
C-H: COCNC(=O)[CH]CO + [H], 96.3
C-H: COCNC(=O)C[CH]O + [H], 93.9
O-H: COCNC(=O)CC[O] + [H], 108.0